## Bond dissociation enthalpy by substituent (computed, gas phase, 298.15 K, ±2 kJ/mol)

substituent	molecule	product	bond dissociation enthalpy (kJ/mol)
isopropenyl	C=C(C)C(CO)CCOC	C=C(C)[CH]CCOC + [CH2]O	308
carboxy	COCCC(CO)C(=O)O	COCC[CH]C(=O)O + [CH2]O	338
hydroxy	COCCC(O)CO	COCC[CH]O + [CH2]O	353
aminomethyl	COCCC(CN)CO	COCC[CH]CN + [CH2]O	366
H	COCCCCO	[CH2]CCOC + [CH2]O	370
methylsulfonyl	COCCC(CO)S(C)(=O)=O	COCC[CH]S(C)(=O)=O + [CH2]O	372

substituent	molecule	product	bond dissociation enthalpy (kJ/mol)
cyclobutyl	CC(C)(C)C(O)CC1CCC1	CC(C)(C)C([O])CC1CCC1 + [H]	439
H	CC(O)C(C)(C)C	CC([O])C(C)(C)C + [H]	441
fluoromethyl	CC(C)(C)C(O)CCF	CC(C)(C)C([O])CCF + [H]	441
hydroxymethyl	CC(C)(C)C(O)CCO	CC(C)(C)C([O])CCO + [H]	442
methoxymethyl	COCCC(O)C(C)(C)C	COCCC([O])C(C)(C)C + [H]	446
acetyl	CC(=O)CC(O)C(C)(C)C	CC(=O)CC([O])C(C)(C)C + [H]	451
trifluoromethoxy	CC(C)(C)C(O)COC(F)(F)F	CC(C)(C)C([O])COC(F)(F)F + [H]	452